Conformers (computed, isolated molecules, atoms numbered as in the SMILES, hydrogens last, ±0.1 kcal/mol):

**OC[C@@]1(Cc2nnns2)CCCCO1**

{"conformer": "1", "shape": "H15-O1-C2-C3 84°; O1-C2-C3-C4 -51°; C2-C3-C4-C5 -50°; C3-C4-C5-N6 91°; C2 on C3 axial; C4 on C3 equatorial; hydrogen bond O1-H···N6 2.18 Å", "delta_e_kcal_per_mol": 0.00}
{"conformer": "2", "shape": "H15-O1-C2-C3 180°; O1-C2-C3-C4 -63°; C2-C3-C4-C5 -177°; C3-C4-C5-N6 -130°; C2 on C3 axial; C4 on C3 equatorial", "delta_e_kcal_per_mol": 2.24}
{"conformer": "3", "shape": "H15-O1-C2-C3 -179°; O1-C2-C3-C4 59°; C2-C3-C4-C5 -178°; C3-C4-C5-N6 -130°; C2 on C3 axial; C4 on C3 equatorial", "delta_e_kcal_per_mol": 2.93}
{"conformer": "4", "shape": "H15-O1-C2-C3 53°; O1-C2-C3-C4 51°; C2-C3-C4-C5 52°; C3-C4-C5-N6 86°", "delta_e_kcal_per_mol": 3.91}
{"conformer": "5", "shape": "H15-O1-C2-C3 50°; O1-C2-C3-C4 64°; C2-C3-C4-C5 -174°; C3-C4-C5-N6 -119°; hydrogen bond O1-H···O14 2.22 Å", "delta_e_kcal_per_mol": 4.31}

**OC[C@@]1(Cl)N[C@@](O)(CN[C@@H]2CO2)[C@H](F)[C@H](F)O1**

{"conformer": "1", "shape": "H18-O1-C2-C3 67°; O1-C2-C3-Cl4 -64°; N5-C6-O7-H22 -64°; N5-C6-C8-N9 66°; C6-C8-N9-C10 -84°", "delta_e_kcal_per_mol": 0.00}
{"conformer": "2", "shape": "H18-O1-C2-C3 43°; O1-C2-C3-Cl4 173°; N5-C6-O7-H22 -66°; N5-C6-C8-N9 63°; C6-C8-N9-C10 -74°; hydrogen bond O1-H···O12 1.99 Å", "delta_e_kcal_per_mol": 2.16}
{"conformer": "3", "shape": "H18-O1-C2-C3 -70°; O1-C2-C3-Cl4 -178°; N5-C6-O7-H22 83°; N5-C6-C8-N9 -77°; C6-C8-N9-C10 90°; C2 on C3 equatorial; Cl4 on C3 axial; O7 on C6 axial; C8 on C6 equatorial; F14 on C13 equatorial; F16 on C15 axial; hydrogen bond N5-H···O1 2.26 Å; hydrogen bond O7-H···N9 2.11 Å", "delta_e_kcal_per_mol": 2.68}
{"conformer": "4", "shape": "H18-O1-C2-C3 57°; O1-C2-C3-Cl4 -66°; N5-C6-O7-H22 -70°; N5-C6-C8-N9 55°; C6-C8-N9-C10 111°", "delta_e_kcal_per_mol": 2.84}
{"conformer": "5", "shape": "H18-O1-C2-C3 51°; O1-C2-C3-Cl4 59°; N5-C6-O7-H22 78°; N5-C6-C8-N9 -55°; C6-C8-N9-C10 -92°; hydrogen bond O7-H···O12 1.82 Å", "delta_e_kcal_per_mol": 4.83}

**OC[C@@]1(Cl)N[C@@](O)(CN[C@H]2CO2)[C@@H](F)[C@@H](F)O1**

{"conformer": "1", "shape": "H18-O1-C2-C3 -64°; O1-C2-C3-Cl4 -177°; N5-C6-O7-H22 48°; N5-C6-C8-N9 -87°; C6-C8-N9-C10 58°; C2 on C3 equatorial; Cl4 on C3 axial; O7 on C6 axial; C8 on C6 equatorial; F14 on C13 axial; F16 on C15 equatorial; hydrogen bond N5-H···O1 2.23 Å; hydrogen bond O7-H···O12 1.91 Å", "delta_e_kcal_per_mol": 0.00}
{"conformer": "2", "shape": "H18-O1-C2-C3 -58°; O1-C2-C3-Cl4 178°; N5-C6-O7-H22 -24°; N5-C6-C8-N9 -52°; C6-C8-N9-C10 -96°; C2 on C3 equatorial; Cl4 on C3 axial; O7 on C6 axial; C8 on C6 equatorial; F14 on C13 axial; F16 on C15 equatorial", "delta_e_kcal_per_mol": 0.58}
{"conformer": "3", "shape": "H18-O1-C2-C3 -54°; O1-C2-C3-Cl4 56°; N5-C6-O7-H22 53°; N5-C6-C8-N9 -82°; C6-C8-N9-C10 60°; hydrogen bond N5-H···O12 2.08 Å; hydrogen bond O7-H···O12 2.04 Å", "delta_e_kcal_per_mol": 2.37}
{"conformer": "4", "shape": "H18-O1-C2-C3 53°; O1-C2-C3-Cl4 62°; N5-C6-O7-H22 21°; N5-C6-C8-N9 47°; C6-C8-N9-C10 -163°; C2 on C3 equatorial; Cl4 on C3 axial; O7 on C6 axial; C8 on C6 equatorial; F14 on C13 axial; F16 on C15 equatorial; hydrogen bond N5-H···N9 2.17 Å", "delta_e_kcal_per_mol": 3.26}
{"conformer": "5", "shape": "H18-O1-C2-C3 -57°; O1-C2-C3-Cl4 58°; N5-C6-O7-H22 26°; N5-C6-C8-N9 47°; C6-C8-N9-C10 -164°; hydrogen bond N5-H···N9 2.17 Å", "delta_e_kcal_per_mol": 3.68}

**OC[C@@]1(F)CSC[C@H]1NN/C=N\O**

{"conformer": "1", "shape": "H14-O1-C2-C3 -60°; O1-C2-C3-F4 57°; C7-C8-N9-N10 -74°; C8-N9-N10-C11 -139°; N9-N10-C11-N12 -160°", "delta_e_kcal_per_mol": 0.00}
{"conformer": "2", "shape": "H14-O1-C2-C3 72°; O1-C2-C3-F4 72°; C7-C8-N9-N10 -64°; C8-N9-N10-C11 -144°; N9-N10-C11-N12 -159°", "delta_e_kcal_per_mol": 0.64}
{"conformer": "3", "shape": "H14-O1-C2-C3 63°; O1-C2-C3-F4 -61°; C7-C8-N9-N10 -67°; C8-N9-N10-C11 -86°; N9-N10-C11-N12 -158°", "delta_e_kcal_per_mol": 1.57}
{"conformer": "4", "shape": "H14-O1-C2-C3 173°; O1-C2-C3-F4 -69°; C7-C8-N9-N10 -67°; C8-N9-N10-C11 144°; N9-N10-C11-N12 160°", "delta_e_kcal_per_mol": 2.48}